# Geometry (computed, isolated molecules, Å, at the energy minimum)

## COC(=O)/C=C\C(C)(C)C, C8H14O2

24
COC(=O)/C=C\C(C)(C)C
H 0.1286 -0.3707 2.8652
O -1.4311 -1.0548 -0.6238
C -0.5896 -0.8846 -1.4735
C 1.1752 0.5125 -0.2994
H -0.5767 2.4546 0.5141
C 0.6855 -0.1501 -1.3588
C -0.6967 1.5085 1.0434
H 1.4123 -1.1083 1.9035
H 2.6171 1.1003 1.9116
C 0.4625 -0.5750 1.8466
C -1.9136 -2.1178 -2.9480
H -1.0254 1.7300 2.0600
H -0.2724 -1.2112 1.3624
H 1.8021 2.5650 1.3479
C 1.6527 1.6065 1.8474
H 1.2774 -0.1676 -2.2631
H -1.9557 -2.9811 -2.2888
O -0.7109 -1.3786 -2.7220
C 0.6323 0.7488 1.0951
H -1.8734 -2.4289 -3.9854
H -2.7833 -1.4916 -2.7669
H -1.4667 0.9226 0.5507
H 2.1450 0.9682 -0.4795
H 1.3049 1.8031 2.8614

Rotational constants (GHz): 3.105, 0.680, 0.638

## COC(=O)/C=C/CC(=O)O, C6H8O4

18
COC(=O)/C=C/CC(=O)O
O 1.0586 1.8554 0.9525
C 3.2787 2.1672 -0.3963
C -0.8795 -0.0928 0.1414
H -3.4098 -3.5164 1.0490
O -3.1437 -2.9800 0.2917
H 0.5269 -0.3921 -1.4139
H 3.6272 1.9477 0.6092
H -2.7956 -0.5560 -0.6745
H 4.0881 2.0816 -1.1117
H -1.5415 -1.6753 -1.1553
C 1.2123 1.1556 -0.0170
C -1.9010 -1.0762 -0.3199
H -1.0840 0.4617 1.0486
C -2.3575 -1.9990 0.7802
C 0.2579 0.1407 -0.5123
O -2.0913 -1.8940 1.9463
O 2.3013 1.2050 -0.8045
H 2.8528 3.1669 -0.4134

Rotational constants (GHz): 4.741, 0.454, 0.431

## COC(=O)/C=C\CC(=O)O, C6H8O4

18
COC(=O)/C=C\CC(=O)O
H 1.5690 -1.8235 -1.4863
H -0.7184 -1.6964 0.5215
C 1.1692 -1.9793 1.5063
C 0.6208 -0.0089 -1.1884
H -2.4749 2.3268 -0.2171
H -1.0729 3.2403 0.3687
O 1.9209 -2.8556 1.8312
O -0.6806 1.9082 -1.1757
O 1.0688 -0.8399 2.1978
H 0.4151 -0.2551 1.7708
O -0.6494 0.7134 0.7144
C -1.5583 2.8296 -0.5120
H 1.0830 0.4284 -2.0609
C 0.2742 -2.0658 0.2718
C -0.2887 0.8722 -0.4379
H -1.7609 3.6055 -1.2399
H 0.2173 -3.1154 -0.0001
C 0.8656 -1.2846 -0.8643

Rotational constants (GHz): 3.340, 0.701, 0.614